**Heats of reaction, computed (isolated molecules, 298.15 K, ±0.6 kcal/mol)**

reaction: heat of reaction (kcal/mol), ΔG (kcal/mol)
NNc1ccncc1 + O[N+](=O)[O-] (nitric acid) = NNc1ccnc([N+](=O)[O-])c1 + O (water): -29.7, -28.4
NNc1ccncc1 + ClCl (chlorine) = NNc1ccnc(Cl)c1 + Cl (hydrogen chloride): -31.3, -30.9